Calculated bond lengths and angles (gas phase, atoms numbered as in the SMILES, hydrogens last)

CS[C@]12CCCC[C@@H](NC(=O)COC(=O)c3nn[nH]n3)[C@@H]1S2

bond,length (Å)
C1-S2,1.798
S2-C3,1.798
C3-C4,1.511
C4-C5,1.543
C5-C6,1.547
C6-C7,1.547
C7-C8,1.553
C8-N9,1.453
N9-C10,1.347
C10=O11,1.218
C10-C12,1.521
C12-O13,1.434
O13-C14,1.340
C14=O15,1.197
C14-C16,1.485
C16:N17,1.355
N17:N18,1.306
N18:N19,1.321
N19:N20,1.317
C8-C21,1.497
C21-S22,1.805
C21-C3,1.479
S22-C3,1.830
N20:C16,1.324
C1-H23,1.088
C1-H24,1.087
C1-H25,1.088
C4-H26,1.092
C4-H27,1.091
C5-H28,1.092
C5-H29,1.092
C6-H30,1.091
C6-H31,1.094
C7-H32,1.090
C7-H33,1.092
C8-H34,1.088
N9-H35,1.008
C12-H36,1.086
C12-H37,1.086
N19-H38,1.007
C21-H39,1.086

angle,value (degrees)
C1-S2-C3,98.3
S2-C3-C4,114.8
S2-C3-C21,118.4
S2-C3-S22,112.7
C4-C3-C21,110.7
C4-C3-S22,125.9
C21-C3-S22,65.1
C3-C4-C5,107.2
C4-C5-C6,118.3
C5-C6-C7,117.6
C6-C7-C8,116.5
C7-C8-N9,112.2
C7-C8-C21,104.9
N9-C8-C21,108.4

CS[C@]12CCCC[C@]1(NN)NCO[C@@H]2COc1ncncc1O

bond,length (Å)
C1-S2,1.804
S2-C3,1.852
C3-C4,1.532
C4-C5,1.526
C5-C6,1.526
C6-C7,1.525
C7-C8,1.526
C8-N9,1.486
N9-N10,1.438
C8-N11,1.460
N11-C12,1.450
C12-O13,1.426
O13-C14,1.428
C14-C15,1.509
C15-O16,1.432
O16-C17,1.342
C17:N18,1.314
N18:C19,1.345
C19:N20,1.320
N20:C21,1.346
C21:C22,1.375
C22-O23,1.353
C8-C3,1.554
C22:C17,1.404
C14-C3,1.555
C1-H24,1.089
C1-H25,1.087
C1-H26,1.087
C4-H27,1.091
C4-H28,1.092
C5-H29,1.091
C5-H30,1.092
C6-H31,1.091
C6-H32,1.091
C7-H33,1.088
C7-H34,1.090
N9-H35,1.010
N10-H36,1.013
N10-H37,1.010
N11-H38,1.011
C12-H39,1.087
C12-H40,1.091
C14-H41,1.094
C15-H42,1.088
C15-H43,1.089
C19-H44,1.081
C21-H45,1.082
O23-H46,0.964

angle,value (degrees)
C1-S2-C3,104.9
S2-C3-C4,111.1
S2-C3-C8,105.3
S2-C3-C14,113.1
C4-C3-C8,109.5
C4-C3-C14,110.6
C8-C3-C14,107.0
C3-C4-C5,112.6
C4-C5-C6,111.3
C5-C6-C7,111.5
C6-C7-C8,111.8
C7-C8-N9,107.3
C7-C8-N11,109.9
C7-C8-C3,111.7

CS[C@]12CCCC[C@@]1(NN)NCO[C@H]2COc1ncncc1O

bond,length (Å)
C1-S2,1.807
S2-C3,1.850
C3-C4,1.536
C4-C5,1.524
C5-C6,1.523
C6-C7,1.525
C7-C8,1.528
C8-N9,1.469
N9-N10,1.421
C8-N11,1.465
N11-C12,1.440
C12-O13,1.417
O13-C14,1.422
C14-C15,1.521
C15-O16,1.430
O16-C17,1.353
C17:N18,1.316
N18:C19,1.338
C19:N20,1.325
N20:C21,1.340
C21:C22,1.383
C22-O23,1.348
C8-C3,1.576
C22:C17,1.401
C14-C3,1.549
C1-H24,1.087
C1-H25,1.089
C1-H26,1.085
C4-H27,1.089
C4-H28,1.092
C5-H29,1.092
C5-H30,1.091
C6-H31,1.091
C6-H32,1.095
C7-H33,1.093
C7-H34,1.090
N9-H35,1.014
N10-H36,1.012
N10-H37,1.009
N11-H38,1.009
C12-H39,1.086
C12-H40,1.091
C14-H41,1.097
C15-H42,1.087
C15-H43,1.087
C19-H44,1.081
C21-H45,1.082
O23-H46,0.976

angle,value (degrees)
C1-S2-C3,103.9
S2-C3-C4,109.8
S2-C3-C8,109.0
S2-C3-C14,111.9
C4-C3-C8,108.6
C4-C3-C14,110.9
C8-C3-C14,106.6
C3-C4-C5,113.6
C4-C5-C6,111.0
C5-C6-C7,110.7
C6-C7-C8,113.5
C7-C8-N9,112.7
C7-C8-N11,108.3
C7-C8-C3,111.5